## Geometry, computed (gas phase, Å, at the energy minimum)

15
C4H7NO3
C -0.940 -0.421 0.791
H -1.951 -0.761 1.000
C 0.490 0.391 -0.897
N 1.490 1.182 -0.041
C -0.058 -1.540 0.239
H -1.621 0.409 -1.102
O 1.647 2.352 -0.355
O 0.740 -0.952 -0.812
C -0.895 0.629 -0.321
H -0.513 -0.019 1.707
H -0.635 -2.344 -0.214
H -1.041 1.650 0.018
O 2.010 0.617 0.903
H 0.615 -1.951 0.987
H 0.662 0.758 -1.903

Structure: O=[N+]([O-])[C@@H]1CCCO1

24
C10H12O2
H -1.819 -0.527 -4.233
H 2.389 -1.405 3.872
C 0.827 0.222 -0.940
C 1.650 0.004 2.469
O 0.604 0.837 2.314
H 0.889 -1.017 -2.686
H -2.739 -1.541 -3.128
H 1.897 0.198 -0.787
C 0.255 -0.466 -2.003
C -1.738 -1.187 -3.369
C 0.027 0.931 -0.047
H 1.649 1.953 0.919
H -1.132 -2.042 -3.662
C -1.125 -0.465 -2.203
H 0.642 -1.511 3.558
H -2.995 0.260 -1.441
C -1.353 0.936 -0.242
O 2.583 -0.050 1.709
H -1.987 1.483 0.445
C -1.921 0.247 -1.305
H 0.029 2.523 1.386
H 1.260 -0.203 4.556
C 0.624 1.654 1.121
C 1.484 -0.835 3.700

Structure: CC(=O)OCc1ccc(C)cc1

43
C13H20N2O6S2
H 1.666 1.239 -2.432
N 0.448 -1.441 -0.687
H 1.628 -2.472 -5.253
C -0.895 1.418 0.816
C 0.534 -1.731 -2.052
H 0.666 1.774 -4.652
H -0.397 0.516 3.396
H -0.925 -2.866 -4.646
C -1.378 0.182 3.050
H -0.140 0.380 -3.920
H 1.012 3.668 2.082
O -1.763 -0.786 0.896
S 2.011 -1.702 -2.954
H -1.749 1.720 0.207
H 0.227 -1.812 4.043
C 1.204 2.473 0.258
C -0.692 -2.188 3.582
C 0.714 1.762 -2.516
H 2.261 2.288 0.089
H -0.501 -1.543 -0.324
C 1.142 -2.310 -4.307
H -2.683 -1.524 3.203
O 2.515 -0.113 -0.646
O 1.270 -0.524 1.462
H -0.522 -4.047 4.136
H 0.893 2.834 -2.418
C 0.821 2.666 1.711
H -0.920 1.965 -3.893
N -0.508 -2.166 -2.691
C 0.036 1.450 -3.825
C -0.162 -2.497 -3.980
H 0.891 3.346 -0.314
O -0.589 2.465 1.717
H 1.318 1.936 2.355
H -2.066 0.984 3.330
O -1.161 -3.344 4.264
O -0.181 1.334 -1.475
C -1.781 -1.141 3.680
C -1.351 0.151 1.550
H -0.474 -2.413 2.537
H -2.008 -0.982 4.734
C 0.309 1.300 -0.172
S 1.278 -0.248 0.059

Structure: CCO[C@@]1(S(=O)(=O)Nc2nccs2)CCO[C@@H]1C(=O)CCCO